# Bonds broken and formed, calculated (gas phase, 298.15 K, bond dissociation enthalpies in kJ/mol, from a machine-learned potential, ±2 kJ/mol)

CCC(=O)C=CCC(=O)OC + water, O → COC(=O)CC=CO + propanal, CCC=O: ΔH 62.0 kJ/mol
  broken: C-C in CCC(=O)C=CCC(=O)OC 404.0, O-H in water, O 496.4
  formed: C-O in COC(=O)CC=CO 464.7, C-H in propanal, CCC=O 373.7